**Calculated bond dissociation enthalpy by substituent (gas phase, 298.15 K, machine-learned potential, ±0.02 eV)**

| substituent | molecule | product | bond dissociation enthalpy (eV) |
| --- | --- | --- | --- |
| formyl | CC(N)C(=O)OCC=O | C[CH]C(=O)OCC=O + [NH2] | 3.477 |
| nitro | CC(N)C(=O)OC[N+](=O)[O-] | C[CH]C(=O)OC[N+](=O)[O-] + [NH2] | 3.454 |
| acetamido | CC(=O)NCOC(=O)C(C)N | C[CH]C(=O)OCNC(C)=O + [NH2] | 3.455 |
| mercapto | CC(N)C(=O)OCS | C[CH]C(=O)OCS + [NH2] | 3.449 |
| trifluoromethyl | CC(N)C(=O)OCC(F)(F)F | C[CH]C(=O)OCC(F)(F)F + [NH2] | 3.460 |
| ethyl | CCCOC(=O)C(C)N | C[CH]C(=O)OCCC + [NH2] | 3.469 |
| hydroxy | CC(N)C(=O)OCO | C[CH]C(=O)OCO + [NH2] | 3.449 |
| ethynyl | C#CCOC(=O)C(C)N | C#CCOC(=O)[CH]C + [NH2] | 3.456 |